# Reaction enthalpies from bond strengths (calculated, gas phase, 298.15 K, bond dissociation enthalpies in kJ/mol, ±2 kJ/mol)

CC(C)(C)C1CCC(CCO)C1=O + hydrogen sulfide (S) -> OCCS + CC(C)(C)C1CCCC1=O; broken C-C in CC(C)(C)C1CCC(CCO)C1=O 348.1, S-H in hydrogen sulfide (S) 380.5; formed C-S in OCCS 320.0, C-H in CC(C)(C)C1CCCC1=O 382.9; ΔH 728.6 - 702.9 = 25.7 kJ/mol

CC(C)C1CCC(C#N)C1=O + hydrogen chloride (Cl) -> chloromethane (CCl) + CCC1CCC(C#N)C1=O; broken C-C in CC(C)C1CCC(C#N)C1=O 367.3, Cl-H in hydrogen chloride (Cl) 431.1; formed C-Cl in chloromethane (CCl) 349.7, C-H in CCC1CCC(C#N)C1=O 412.3; ΔH 798.4 - 762.0 = 36.4 kJ/mol